## Reaction thermochemistry, calculated (isolated molecules, 298.15 K, ±3 kJ/mol)

reaction	type	heat of reaction (kJ/mol)
C=COCC=CC(F)(F)F + hydrogen bromide, Br → C=COCC(Br)CC(F)(F)F	addition of hydrogen bromide to the C=C bond	-74
C=COCC=CC(F)(F)F + bromine, BrBr → FC(F)(F)C=CCOC(Br)CBr	addition of bromine to the C=C bond	-116
C=COCC=CC(F)(F)F + hydrogen bromide, Br → C=COCCC(Br)C(F)(F)F	addition of hydrogen bromide to the C=C bond	-69
C=COCC=CC(F)(F)F + water, O → C=COCCC(O)C(F)(F)F	addition of water to the C=C bond	-46
C=COCC=CC(F)(F)F + hydrogen chloride, Cl → CC(Cl)OCC=CC(F)(F)F	addition of hydrogen chloride to the C=C bond	-73
C=COCC=CC(F)(F)F + water, O → OCCOCC=CC(F)(F)F	addition of water to the C=C bond	-21
C=COCC=CC(F)(F)F + bromine, BrBr → C=COCC(Br)C(Br)C(F)(F)F	addition of bromine to the C=C bond	-92
C=COCC=CC(F)(F)F + methane, C → C=CCOC=C + CC(F)(F)F	exchange of groups with methane	3
FCNc1cccc(C(F)(F)F)c1 + nitric acid, O[N+](=O)[O-] → O=[N+]([O-])c1ccc(NCF)cc1C(F)(F)F + water, O	nitration of the aromatic ring with nitric acid	-95
FCNc1cccc(C(F)(F)F)c1 + chlorine, ClCl → FC(Cl)Nc1cccc(C(F)(F)F)c1 + hydrogen chloride, Cl	chlorination of a saturated carbon	-119
FCNc1cccc(C(F)(F)F)c1 + methane, C → Cc1cccc(NCF)c1 + fluoroform, FC(F)F	exchange of groups with methane	23
FCNc1cccc(C(F)(F)F)c1 + chlorine, ClCl → FCNc1ccc(Cl)c(C(F)(F)F)c1 + hydrogen chloride, Cl	chlorination of the aromatic ring	-108
FCNc1cccc(C(F)(F)F)c1 + chlorine, ClCl → FCNc1cc(Cl)cc(C(F)(F)F)c1 + hydrogen chloride, Cl	chlorination of the aromatic ring	-119
FCNc1cccc(C(F)(F)F)c1 + nitric acid, O[N+](=O)[O-] → O=[N+]([O-])c1ccc(C(F)(F)F)cc1NCF + water, O	nitration of the aromatic ring with nitric acid	-122
C[Si](C)(C)c1ccc(F)cc1 + chlorine, ClCl → C[Si](C)(CCl)c1ccc(F)cc1 + hydrogen chloride, Cl	chlorination of a saturated carbon	-107
C[Si](C)(C)c1ccc(F)cc1 + chlorine, ClCl → C[Si](C)(C)c1ccc(F)cc1Cl + hydrogen chloride, Cl	chlorination of the aromatic ring	-124
C[Si](C)(C)c1ccc(F)cc1 + nitric acid, O[N+](=O)[O-] → C[Si](C)(C)c1ccc(F)cc1[N+](=O)[O-] + water, O	nitration of the aromatic ring with nitric acid	-122
C[Si](C)(C)c1ccc(F)cc1 + nitric acid, O[N+](=O)[O-] → C[Si](C)(C)c1ccc(F)c([N+](=O)[O-])c1 + water, O	nitration of the aromatic ring with nitric acid	-100
C[Si](C)(C)c1ccc(F)cc1 + chlorine, ClCl → C[Si](C)(C)c1ccc(F)c(Cl)c1 + hydrogen chloride, Cl	chlorination of the aromatic ring	-113
COc1cccnc1F + chlorine, ClCl → Fc1ncccc1OCCl + hydrogen chloride, Cl	chlorination of a saturated carbon	-124
COc1cccnc1F + chlorine, ClCl → COc1cc(Cl)cnc1F + hydrogen chloride, Cl	chlorination of the aromatic ring	-116
COc1cccnc1F + nitric acid, O[N+](=O)[O-] → COc1c([N+](=O)[O-])ccnc1F + water, O	nitration of the aromatic ring with nitric acid	-91
COc1cccnc1F + chlorine, ClCl → COc1ccc(Cl)nc1F + hydrogen chloride, Cl	chlorination of the aromatic ring	-122
COc1cccnc1F + nitric acid, O[N+](=O)[O-] → COc1cc([N+](=O)[O-])cnc1F + water, O	nitration of the aromatic ring with nitric acid	-118